## Isomers (computed, gas phase, 298.15 K)

### C13H14F5N3O3 (±0.3 kcal/mol)

isomer                                                                   relative enthalpy (kcal/mol)
CC(=O)[C@@H]1[C@H]2CCCN(C(F)(F)C#N)[C@@H]2C[C@]1([N+](=O)[O-])C(F)(F)F   0.5
CC(=O)[C@@H]1[C@@H]2CCCN(C(F)(F)C#N)[C@@H]2C[C@]1([N+](=O)[O-])C(F)(F)F  3.6
CC(=O)[C@@H]1[C@@H]2CCCN(C(F)(F)C#N)[C@H]2C[C@]1([N+](=O)[O-])C(F)(F)F   3.5
CC(=O)[C@@H]1[C@H]2CCCN(C(F)(F)C#N)[C@@H]2C[C@@]1([N+](=O)[O-])C(F)(F)F  0.0

### C10H16O2 (±0.2 kcal/mol)

isomer                relative enthalpy (kcal/mol)
C=C(CO/C=C/COC)C1CC1  0.0
C=C(CO/C=C\COC)C1CC1  0.4

### C15H25NO4S (±0.3 kcal/mol)

isomer                                                                relative enthalpy (kcal/mol)
CS(=O)(=O)[C@@H]1C[C@@H]2CC[C@@H]([N+](=O)[O-])CC[C@]23CCCC[C@@H]13   9.8
CS(=O)(=O)[C@@H]1C[C@@H]2CC[C@H]([N+](=O)[O-])CC[C@@]23CCCC[C@@H]13   0.2
CS(=O)(=O)[C@@H]1C[C@@H]2CC[C@H]([N+](=O)[O-])CC[C@]23CCCC[C@H]13     5.2
CS(=O)(=O)[C@@H]1C[C@@H]2CC[C@@H]([N+](=O)[O-])CC[C@@]23CCCC[C@@H]13  0.0

### C11H9FN6O (±0.3 kcal/mol)

isomer                             relative enthalpy (kcal/mol)
CN(C#N)c1nc(O)c(F)n1/C=C/c1cccnn1  0.0
CN(C#N)c1nc(O)c(F)n1/C=C\c1cccnn1  1.5

### C2H6FNOSi (±0.16 kcal/mol)

isomer            relative enthalpy (kcal/mol)
O/N=C(/F)C[SiH3]  0.0
O/N=C(\F)C[SiH3]  0.2

### C5H8BrNO2 (±0.4 kcal/mol)

isomer                  relative enthalpy (kcal/mol)
O=CN1CCO[C@@H](Br)C1    0.0
C=CCOC(=O)[C@@H](N)Br   5.5
CN(CC=O)C(=O)CBr        3.2
O=NO[C@@H]1CCC[C@H]1Br  52.2
CC(=O)CC/C(Br)=N/O      30.7
CC/C=N/OC(=O)CBr        31.3

### C8H14N2O2 (±0.2 kcal/mol)

isomer                              relative enthalpy (kcal/mol)
COC(=O)NN[C@H]1C[C@@H]2C[C@@H]2C1   0.0
COC(=O)NN[C@@H]1C[C@@H]2C[C@@H]2C1  2.6

### C11H19N2O4P (±0.3 kcal/mol)

isomer                                   relative enthalpy (kcal/mol)
CCc1nc[nH]c1[P@@](C)COC[C@@H](O)C(=O)OC  2.9
CCc1nc[nH]c1[P@@](C)COC[C@H](O)C(=O)OC   0.0